Geometry, computed (gas phase, Å, at the energy minimum):

**O=[N+]([O-])c1ccc(CB[C@@H]2CO2)cc1, C9H10BNO3**

24
O=[N+]([O-])c1ccc(CB[C@@H]2CO2)cc1 C9H10BNO3
H 0.1097 -0.3472 2.6581
C -0.1826 2.4911 -1.1634
O 1.0751 -2.8156 -0.3642
B -0.7295 -1.6853 1.0741
O 0.2784 3.5283 -3.1689
H 1.1061 -3.6474 1.5746
O -1.1533 4.4676 -1.8427
H 1.1897 1.4491 -2.4264
C 0.3341 -0.6915 1.6508
C -0.6938 1.5108 0.9471
C -0.8756 2.5407 0.0363
H -0.9869 -3.1820 -0.6713
N -0.3660 3.5777 -2.1315
H 1.3508 -1.0776 1.6015
H -1.5342 3.3702 0.2391
H 0.6193 -4.7952 0.2243
C 0.6741 1.4483 -1.4792
C 0.8421 0.4239 -0.5583
H -1.2229 1.5329 1.8902
H 1.4950 -0.4074 -0.7864
C 0.6839 -3.7770 0.5846
C 0.1747 0.4508 0.6708
C -0.3076 -2.7906 0.0767
H -1.8804 -1.5746 1.3643

Rotational constants (GHz): 1.840, 0.321, 0.289

**Cc1cc(C(=O)Nc2ncnc3ccncc23)cc(C(C)C)n1, C17H17N5O**

40
Cc1cc(C(=O)Nc2ncnc3ccncc23)cc(C(C)C)n1 C17H17N5O
C -5.2887 2.9905 1.6927
N -3.3634 4.4115 1.8733
H 1.5139 -1.9164 -3.5383
C 3.5279 -1.7179 1.8003
H -1.6090 5.4349 2.0949
C -2.0567 4.4701 1.8974
C 1.3879 -0.6493 0.9951
H 3.3206 -3.9152 -2.1111
H 1.1928 -0.3151 2.0050
C -3.0840 2.0344 1.4623
C 0.4995 -0.3892 -0.0425
H 1.6114 -4.1649 -2.4774
N 2.8107 -1.8580 -0.4979
C 1.9548 -1.6133 -1.4972
H 3.1821 -1.3842 2.7761
H 3.4666 -0.3814 -3.4199
H 3.8723 -1.8330 -4.3425
H 4.4798 -1.2360 1.5814
C 0.7810 -0.8891 -1.3069
N -0.7359 1.2745 1.2096
H 3.7055 -2.7910 1.8328
C -3.8900 3.1717 1.6692
C -1.6856 2.2752 1.4341
C 2.3336 -2.1498 -2.8552
H 4.4251 -1.6619 -2.6703
C -5.7868 1.7222 1.5699
H 0.0938 -0.7084 -2.1208
N -5.0178 0.6060 1.4424
C -0.7594 0.3985 0.1324
C 2.5340 -1.3965 0.7251
H 0.1853 1.5721 1.4971
H -3.1233 -0.1279 1.2766
N -1.1778 3.4606 1.6837
H -6.8536 1.5467 1.5876
H 2.7849 -4.0431 -3.7929
C 3.6020 -1.4608 -3.3548
C 2.5213 -3.6635 -2.8063
H -5.9303 3.8487 1.8240
C -3.7180 0.7676 1.3815
O -1.7067 0.2807 -0.6110

Rotational constants (GHz): 0.603, 0.112, 0.105

**C1COC[C@@H]2SCC[C@@]2(OC[C@@H]2CCSC2)C1, C13H22O2S2**

39
C1COC[C@@H]2SCC[C@@]2(OC[C@@H]2CCSC2)C1 C13H22O2S2
H 3.2238 1.1152 1.7332
O -0.8641 -2.2580 -2.6571
H -2.6820 -1.2135 1.4854
S -3.0894 0.6090 -0.8727
H -2.3487 -1.0052 -3.1943
H -0.8733 -0.1847 -2.6559
H -2.7855 -1.7792 -0.9193
H 0.6100 -3.8496 -0.7112
H -1.3333 -3.0395 0.2517
H 2.2960 0.9488 -0.7043
C -1.1017 -0.9378 0.0773
H 0.3144 0.7939 1.5955
S 0.6594 3.6372 1.1290
H -0.0947 -2.3964 1.2974
H 1.6049 3.2102 -1.0517
C 2.7406 1.9252 1.1841
C 1.0005 2.6332 -0.3542
H 1.3985 -0.5045 1.0570
C 0.4577 -2.2551 -2.1450
H 0.8669 -1.2465 -2.2221
H 1.5606 -2.4302 -0.3468
H 3.5207 2.5007 0.6854
C -0.5059 -2.3298 0.2868
O -0.1047 0.0175 -0.2763
C 1.7626 1.4050 0.1329
C 0.5822 -2.7592 -0.7066
C 1.9608 2.8391 2.1309
C -2.1210 -0.9270 -1.0682
C 0.8248 0.3693 0.7261
C -2.5730 0.8497 0.8615
C -1.9199 -0.4606 1.2768
H -1.8689 1.6786 0.9162
H 1.0382 -2.9084 -2.7963
H 2.5963 3.6025 2.5721
H 1.4908 2.2764 2.9358
C -1.5399 -1.0290 -2.4649
H -3.4470 1.0848 1.4631
H 0.0587 2.3665 -0.8285
H -1.3153 -0.3486 2.1771

Rotational constants (GHz): 0.599, 0.280, 0.233

**C1COC[C@@H]2SCC[C@@]2(OC[C@H]2CCSC2)C1, C13H22O2S2**

39
C1COC[C@@H]2SCC[C@@]2(OC[C@H]2CCSC2)C1 C13H22O2S2
H -1.1949 3.2210 -1.7231
H -0.9021 1.2585 -0.4854
H 0.7939 1.6370 1.0946
H 0.2692 -1.9600 2.6320
H -2.6728 -1.0650 0.3043
H 0.2287 -0.2786 -2.8505
H -1.0027 -0.0931 2.8627
H 2.6271 1.0168 2.6466
H -2.4594 -3.7103 0.2869
H 0.4149 1.8639 2.7901
H -1.7520 0.0001 -1.4056
C 1.4562 1.2066 -1.8886
H -0.3775 3.9016 -3.1313
C -0.7655 0.3495 -1.0786
O -0.0952 -0.6421 -0.3310
O 2.3193 -0.4354 1.2965
S 1.1984 2.9816 -1.5504
C -1.9432 -1.6645 0.8509
C 1.8319 0.3168 2.3920
H 1.8460 0.7232 -0.9944
H 1.9718 -2.0216 0.1185
H -1.5063 0.9301 1.5437
C 0.3773 -1.9721 1.5482
H 2.1734 1.0975 -2.7000
C 0.5815 1.1031 2.0231
C -1.6574 -2.9871 0.1624
H -1.5959 1.5121 -3.3786
H -0.0171 1.7682 -4.1207
H -1.4597 -2.8426 -0.8976
H 1.6660 -0.3210 3.2676
H 2.4515 -2.4400 1.7704
H -2.3365 -1.8432 1.8531
C -0.3925 3.0614 -2.4419
S -0.1673 -3.6286 0.9831
C -0.5462 1.7254 -3.1684
C -0.6956 0.2807 1.8823
C 1.8397 -1.7608 1.1652
C 0.0941 0.6511 -2.2931
C -0.6012 -0.9406 0.9651

Rotational constants (GHz): 0.649, 0.274, 0.233

**C1COC[C@@H]2SCC[C@]2(OC[C@H]2CCSC2)C1, C13H22O2S2**

39
C1COC[C@@H]2SCC[C@]2(OC[C@H]2CCSC2)C1 C13H22O2S2
C 0.3534 0.8065 -2.4442
H -2.0047 -1.7523 -0.5529
H -0.4964 -1.0546 -1.7814
C -1.0682 0.4054 1.9558
C 0.2021 -0.2946 -1.4161
C 1.5114 -1.1587 1.8616
C -2.0959 -1.1860 0.3750
H 1.8221 -0.1985 1.4441
S -2.8083 0.9340 1.7620
H -1.2136 -1.1374 3.4872
H -1.4252 0.5161 4.0596
S 1.5109 1.6558 -4.7170
H 1.5933 -0.5040 -3.6434
H 2.3259 1.3635 -1.8141
H 0.5066 -2.1928 0.2479
H -0.2462 -2.3968 1.8005
H 2.5059 3.2924 -3.2577
H -2.4252 -1.8751 1.1549
H 1.0633 2.4236 -1.1735
C 1.3806 1.8602 -2.0498
C 1.3461 -1.0351 3.3689
C -3.0830 -0.0417 0.2606
C 1.5581 2.7598 -3.2638
C -0.8520 -0.1080 3.3762
H -0.6158 1.2951 -2.5771
H 1.1749 -0.7779 -1.2618
H 0.0029 -0.1904 -4.3564
C -0.7615 -0.5749 0.8043
H 2.3067 -0.8213 3.8345
H 0.9801 -1.9907 3.7682
O -0.2582 0.2967 -0.2179
O 0.4939 0.0093 3.7900
H 2.3259 -1.8651 1.6860
C 0.8182 0.2503 -3.7867
H -2.8843 0.5653 -0.6203
H 0.7481 3.4834 -3.3367
H -4.1177 -0.3748 0.2459
C 0.2499 -1.6599 1.1643
H -0.4240 1.2732 1.8233

Rotational constants (GHz): 0.656, 0.198, 0.176

**O=C(CC(F)F)c1c(Cl)csc1Br, C7H4BrClF2OS**

17
O=C(CC(F)F)c1c(Cl)csc1Br C7H4BrClF2OS
Br -1.6619 0.7319 2.9329
H 3.2908 -0.9679 2.2263
C -1.4034 0.9627 -2.1034
H -0.2810 -0.8421 -2.1226
O -1.9691 -0.6550 0.1080
C -0.0738 0.0313 2.2653
Cl 2.2568 -1.4940 -0.5281
H 0.5890 0.5582 -1.4916
C -0.3708 0.0467 -1.4979
C -0.8098 -0.3782 -0.1083
H -2.4144 0.5658 -2.0793
F -1.0679 1.2306 -3.3918
C 1.5639 -0.8095 0.8914
S 1.2868 -0.0445 3.2966
C 2.2669 -0.6875 2.0499
C 0.1963 -0.3960 0.9875
F -1.3985 2.1477 -1.4349

Rotational constants (GHz): 0.527, 0.362, 0.234